**Calculated enthalpies of homolysis (isolated molecules, 298.15 K, ±0.4 kcal/mol)**

**C=C(c1ccccc1)C1CO1**

| bond | radicals formed | enthalpy of homolysis (kcal/mol) |
| --- | --- | --- |
| C-C | C=[C]C1CO1 + phenyl radical ([c]1ccccc1) | 113.4 |
| C-H | C=C(c1c[c]ccc1)C1CO1 + hydrogen atom ([H]) | 112.6 |
| C-H | [CH]=C(c1ccccc1)C1CO1 + hydrogen atom ([H]) | 112.5 |
| C-H | C=C(c1cc[c]cc1)C1CO1 + hydrogen atom ([H]) | 112.0 |
| C-H | C=C(c1[c]cccc1)C1CO1 + hydrogen atom ([H]) | 111.6 |
| C-H | C=C(c1ccccc1)C1[CH]O1 + hydrogen atom ([H]) | 103.8 |
| C-C | C=[C]c1ccccc1 + [CH]1CO1 | 98.9 |
| C-H | C=C([C]1CO1)c1ccccc1 + hydrogen atom ([H]) | 93.4 |

**COCC(=O)CCl**

| bond | radicals formed | enthalpy of homolysis (kcal/mol) |
| --- | --- | --- |
| C-H | [CH2]OCC(=O)CCl + hydrogen atom ([H]) | 97.2 |
| C-H | COCC(=O)[CH]Cl + hydrogen atom ([H]) | 89.0 |
| C-H | CO[CH]C(=O)CCl + hydrogen atom ([H]) | 83.7 |
| C-O | methyl radical ([CH3]) + [O]CC(=O)CCl | 83.7 |
| C-C | COC[C]=O + [CH2]Cl | 79.2 |
| C-C | [CH2]OC + O=[C]CCl | 78.6 |
| C-O | methoxy radical (C[O]) + [CH2]C(=O)CCl | 77.1 |
| C-Cl | [CH2]C(=O)COC + chlorine atom ([Cl]) | 74.6 |

**NC(C(=O)NCC1CC1)[N+](=O)[O-]**

| bond | radicals formed | enthalpy of homolysis (kcal/mol) |
| --- | --- | --- |
| N-H | NC(C(=O)[N]CC1CC1)[N+](=O)[O-] + hydrogen atom ([H]) | 109.6 |
| C-H | NC(C(=O)NCC1[CH]C1)[N+](=O)[O-] + hydrogen atom ([H]) | 108.8 |
| C-H | NC(C(=O)NC[C]1CC1)[N+](=O)[O-] + hydrogen atom ([H]) | 107.3 |
| N-H | [NH]C(C(=O)NCC1CC1)[N+](=O)[O-] + hydrogen atom ([H]) | 104.8 |
| C-N | NC([C]=O)[N+](=O)[O-] + [NH]CC1CC1 | 102.7 |
| C-N | [NH]C(=O)C(N)[N+](=O)[O-] + [CH2]C1CC1 | 97.4 |
| C-C | [CH2]NC(=O)C(N)[N+](=O)[O-] + [CH]1CC1 | 93.3 |
| C-H | NC(C(=O)N[CH]C1CC1)[N+](=O)[O-] + hydrogen atom ([H]) | 92.7 |
| C-N | amino radical ([NH2]) + O=C([CH][N+](=O)[O-])NCC1CC1 | 87.5 |
| C-H | N[C](C(=O)NCC1CC1)[N+](=O)[O-] + hydrogen atom ([H]) | 75.9 |
| C-C | N[CH][N+](=O)[O-] + O=[C]NCC1CC1 | 71.8 |
| C-N | N[CH]C(=O)NCC1CC1 + O=[N+][O-] | 46.4 |

**NNC1(S)CSC1F**

| bond | radicals formed | enthalpy of homolysis (kcal/mol) |
| --- | --- | --- |
| C-F | NNC1(S)[CH]SC1 + fluorine atom ([F]) | 106.8 |
| C-H | NNC1(S)CS[C]1F + hydrogen atom ([H]) | 95.5 |
| C-H | NNC1(S)[CH]SC1F + hydrogen atom ([H]) | 94.3 |
| S-H | NNC1([S])CSC1F + hydrogen atom ([H]) | 88.1 |
| N-H | [NH]NC1(S)CSC1F + hydrogen atom ([H]) | 82.8 |
| N-H | N[N]C1(S)CSC1F + hydrogen atom ([H]) | 79.3 |
| C-S | NN[C]1CSC1F + sulfanyl radical ([SH]) | 67.1 |
| N-N | amino radical ([NH2]) + [NH]C1(S)CSC1F | 64.9 |
| C-N | [NH]N + FC1SC[C]1S | 62.9 |

**ClC1COC(Cl)C1**

| bond | radicals formed | enthalpy of homolysis (kcal/mol) |
| --- | --- | --- |
| C-H | ClC1[CH]C(Cl)OC1 + hydrogen atom ([H]) | 97.0 |
| C-H | Cl[C]1CC(Cl)CO1 + hydrogen atom ([H]) | 96.4 |
| C-H | Cl[C]1COC(Cl)C1 + hydrogen atom ([H]) | 96.4 |
| C-H | ClC1[CH]OC(Cl)C1 + hydrogen atom ([H]) | 94.3 |
| C-Cl | ClC1C[CH]OC1 + chlorine atom ([Cl]) | 82.6 |
| C-Cl | chlorine atom ([Cl]) + ClC1C[CH]CO1 | 81.7 |

**NCCCCC=O**

| bond | radicals formed | enthalpy of homolysis (kcal/mol) |
| --- | --- | --- |
| N-H | [NH]CCCCC=O + hydrogen atom ([H]) | 100.2 |
| C-H | NC[CH]CCC=O + hydrogen atom ([H]) | 99.3 |
| C-H | NCC[CH]CC=O + hydrogen atom ([H]) | 98.4 |
| C-H | N[CH]CCCC=O + hydrogen atom ([H]) | 90.8 |
| C-C | [CH2]CN + [CH2]CC=O | 89.5 |
| C-H | NCCCC[C]=O + hydrogen atom ([H]) | 89.4 |
| C-H | NCCC[CH]C=O + hydrogen atom ([H]) | 89.0 |
| C-N | amino radical ([NH2]) + [CH2]CCCC=O | 85.9 |
| C-C | [CH2]CCCN + formyl radical ([CH]=O) | 84.3 |
| C-C | [CH2]CCN + [CH2]C=O | 82.9 |
| C-C | [CH2]N + [CH2]CCC=O | 82.3 |

**NCC=CC1CC1**

| bond | radicals formed | enthalpy of homolysis (kcal/mol) |
| --- | --- | --- |
| C-C | [CH]=CCN + [CH]1CC1 | 110.0 |
| C-H | NC[C]=CC1CC1 + hydrogen atom ([H]) | 108.3 |
| C-H | NCC=CC1[CH]C1 + hydrogen atom ([H]) | 108.0 |
| C-H | NCC=[C]C1CC1 + hydrogen atom ([H]) | 106.8 |
| N-H | [NH]CC=CC1CC1 + hydrogen atom ([H]) | 100.8 |
| C-H | NCC=C[C]1CC1 + hydrogen atom ([H]) | 94.9 |
| C-C | [CH2]N + [CH]=CC1CC1 | 92.7 |
| C-H | N[CH]C=CC1CC1 + hydrogen atom ([H]) | 76.3 |
| C-N | amino radical ([NH2]) + [CH2]C=CC1CC1 | 68.7 |